Enthalpies of isomers of C11H11ClO3, computed (gas phase, 298.15 K, ±3 kJ/mol):

isomer: enthalpy above the lowest of these (kJ/mol)
O=C(O)[C@H](Cc1ccc(Cl)cc1)[C@@H]1CO1: 98
COc1ccc(C(=O)CC(=O)CCl)cc1: 97
O=C(CCO)CC(=O)c1ccc(Cl)cc1: 58
O=C(CO)CCC(=O)c1ccc(Cl)cc1: 48
CC(=O)OC[C@H](C=O)c1ccc(Cl)cc1: 37
O=CC[C@H](CC(=O)O)c1ccc(Cl)cc1: 3
O=CC[C@H](Cc1ccc(Cl)cc1)C(=O)O: 2
O=C[C@H](CCC(=O)O)c1ccc(Cl)cc1: 0